# Calculated enthalpies of isomers (gas phase, 298.15 K)

## C9H16O2S (±0.9 kJ/mol)

isomer: ΔH relative to the lowest isomer listed (kJ/mol)
CS(=O)(=O)[C@H]1CC[C@H]2CC[C@@H]2C1: 27
CS(=O)(=O)[C@H]1CC[C@@H]2CC[C@H]2C1: 21
CS(=O)(=O)[C@H]1CC[C@H]2CC[C@H]2C1: 0
CS(=O)(=O)[C@H]1CC[C@@H]2CC[C@@H]2C1: 0

## C5H12BNO2 (±1.7 kJ/mol)

C=C(C)C[C@H](N)B(O)O: 123
CN(B(O)O)C1CCC1: 98
OB(O)C1CCNCC1: 93
OB(O)[C@H]1CCCNC1: 84
OB(O)[C@H]1CCCCN1: 83
OB(O)N1CCCCC1: 1
C[C@H]1CCCN1B(O)O: 0

## C17H19F3OS2 (±1.4 kJ/mol)

C[C@]1(O)CC[C@@H](Cc2ccc3sccc3c2C(F)(F)F)CCS1: 6
C[C@]1(O)CC[C@H](Cc2ccc3sccc3c2C(F)(F)F)CCS1: 0

## C7H8O2S (±0.8 kJ/mol)

C#C/C=C/C=C\S(C)(=O)=O: 10
C#C/C=C\C=C/S(C)(=O)=O: 9
C#C/C=C\C=C\S(C)(=O)=O: 0
C#C/C=C/C=C/S(C)(=O)=O: 0

## C6H8N2O2 (±0.8 kJ/mol)

N#C[C@H]1C[C@@H](CN)OC1=O: 3
N#C[C@H]1C[C@H](CN)OC1=O: 0

## C13H15N3O3S2 (±1.3 kJ/mol)

CS(=O)(=O)[C@H]1CCC[C@@H](/N=C\c2cncc3cnoc23)S1: 31
CS(=O)(=O)[C@H]1CCC[C@H](/N=C\c2cncc3cnoc23)S1: 27
CS(=O)(=O)[C@H]1CCC[C@@H](/N=C/c2cncc3cnoc23)S1: 14
CS(=O)(=O)[C@H]1CCC[C@H](/N=C/c2cncc3cnoc23)S1: 0

## C8H13NO2 (±0.9 kJ/mol)

NC(=O)[C@H]1CCC[C@@H](C=O)C1: 4
NC(=O)[C@H]1CCC[C@H](C=O)C1: 0

## C13H17NO (±1 kJ/mol)

C=C(CO/C=C\CN)Cc1ccccc1: 6
C=C(CO/C=C/CN)Cc1ccccc1: 0